Computed electron affinities of radicals (gas phase, 298.15 K, from a machine-learned potential, ±2 kJ/mol)

radical: anion, electron affinity (kJ/mol)
COC(=O)[CH]OC(=O)C(O)C(=O)O: COC(=O)[CH-]OC(=O)C(O)C(=O)O, 216.3
COC(=O)COC(=O)[C](O)C(=O)O: COC(=O)COC(=O)[C-](O)C(=O)O, 271.6
COC(=O)COC(=O)C(O)C([O])=O: COC(=O)COC(=O)C(O)C(=O)[O-], 422.7